# Isomers of C9H16N2O3, computed (gas phase, 298.15 K, machine-learned potential, ±0.2 kcal/mol)

isomer	ΔH relative to the lowest isomer listed (kcal/mol)
CO[C@H]1C[C@H]2[C@H](CN[C@]2(C)C(N)=O)O1	0.0
CO[C@H]1C[C@@H]2[C@H](CN[C@]2(C)C(N)=O)O1	14.1
CO[C@H]1C[C@H]2[C@@H](CN[C@@]2(C)C(N)=O)O1	14.4
CO[C@H]1C[C@H]2[C@@H](CN[C@]2(C)C(N)=O)O1	15.2